Electron affinities of radicals (calculated, gas phase, 298.15 K, ±0.5 kcal/mol)

radical: anion; electron affinity (kcal/mol)
- CN(C)C=C[CH]C#N: CN(C)C=C[CH-]C#N; 30.5